Bond dissociation enthalpies (calculated, isolated molecules, 298.15 K, some bonds left out, ±0.02 eV):

NC1(Br)CCCN1

bond	radicals formed	bond dissociation enthalpy (eV)
C-N	[NH2] (amino radical) + Br[C]1CCCN1	3.781
C-Br	N[C]1CCCN1 + [Br] (bromine atom)	3.024
C-H	NC1(Br)C[CH]CN1 + [H] (hydrogen atom)	4.249
C-H	NC1(Br)CC[CH]N1 + [H] (hydrogen atom)	4.013

C=C(CF)COC=C[Si](C)(C)C

bond	radicals formed	bond dissociation enthalpy (eV)
C-C	C=[C]COC=C[Si](C)(C)C + [CH2]F	4.427
C-F	[CH2]C(=C)COC=C[Si](C)(C)C + [F] (fluorine atom)	4.287
C-C	C=[C]CF + [CH2]OC=C[Si](C)(C)C	4.274
C-O	[CH2]C(=C)CF + C[Si](C)(C)C=C[O]	2.252
C-O	C=C(C[O])CF + [CH]=C[Si](C)(C)C	4.332
C-Si	[CH]=COCC(=C)CF + C[Si](C)C	4.579
C-Si	C=C(CF)COC=C[Si](C)C + [CH3] (methyl radical)	3.992
C-H	[CH]=C(CF)COC=C[Si](C)(C)C + [H] (hydrogen atom)	4.878
C-H	C=C([CH]F)COC=C[Si](C)(C)C + [H] (hydrogen atom)	3.801
C-H	C=C([CH]OC=C[Si](C)(C)C)CF + [H] (hydrogen atom)	3.667
C-H	C=C(CF)CO[C]=C[Si](C)(C)C + [H] (hydrogen atom)	4.679
C-H	C=C(CF)COC=[C][Si](C)(C)C + [H] (hydrogen atom)	4.534
C-H	[CH2][Si](C)(C)C=COCC(=C)CF + [H] (hydrogen atom)	4.394

CC(=O)CC=Cc1cccc(C(C)(C)C)c1

bond	radicals formed	bond dissociation enthalpy (eV)
C-C	[CH3] (methyl radical) + CC(C)(C)c1cccc(C=CC[C]=O)c1	3.650
C-C	C[C]=O (acetyl radical) + [CH2]C=Cc1cccc(C(C)(C)C)c1	2.774
C-C	[CH2]C(C)=O + [CH]=Cc1cccc(C(C)(C)C)c1	4.158
C-C	[CH]=CCC(C)=O + CC(C)(C)c1c[c]ccc1	5.046
C-C	CC(=O)CC=Cc1c[c]ccc1 + C[C](C)C (tert-butyl radical)	4.261
C-C	C[C](C)c1cccc(C=CCC(C)=O)c1 + [CH3] (methyl radical)	3.292
C-H	[CH2]C(=O)CC=Cc1cccc(C(C)(C)C)c1 + [H] (hydrogen atom)	4.164
C-H	CC(=O)[CH]C=Cc1cccc(C(C)(C)C)c1 + [H] (hydrogen atom)	3.287
C-H	CC(=O)C[C]=Cc1cccc(C(C)(C)C)c1 + [H] (hydrogen atom)	4.684
C-H	CC(=O)CC=[C]c1cccc(C(C)(C)C)c1 + [H] (hydrogen atom)	4.542
C-H	CC(=O)CC=Cc1[c]ccc(C(C)(C)C)c1 + [H] (hydrogen atom)	4.911
C-H	CC(=O)CC=Cc1c[c]cc(C(C)(C)C)c1 + [H] (hydrogen atom)	4.876
C-H	CC(=O)CC=Cc1cc[c]c(C(C)(C)C)c1 + [H] (hydrogen atom)	4.846
C-H	[CH2]C(C)(C)c1cccc(C=CCC(C)=O)c1 + [H] (hydrogen atom)	4.458
C-H	CC(=O)CC=Cc1[c]c(C(C)(C)C)ccc1 + [H] (hydrogen atom)	4.768

COC1CC(Br)CCC1=O

bond	radicals formed	bond dissociation enthalpy (eV)
C-O	[CH3] (methyl radical) + [O]C1CC(Br)CCC1=O	3.594
C-O	C[O] (methoxy radical) + O=C1[CH]CC(Br)CC1	3.368
C-Br	COC1C[CH]CCC1=O + [Br] (bromine atom)	3.097
C-H	[CH2]OC1CC(Br)CCC1=O + [H] (hydrogen atom)	4.193
C-H	CO[C]1CC(Br)CCC1=O + [H] (hydrogen atom)	3.600
C-H	COC1[CH]C(Br)CCC1=O + [H] (hydrogen atom)	4.212
C-H	COC1C[C](Br)CCC1=O + [H] (hydrogen atom)	4.264
C-H	COC1CC(Br)[CH]CC1=O + [H] (hydrogen atom)	4.172
C-H	COC1CC(Br)C[CH]C1=O + [H] (hydrogen atom)	3.996

CC(C)N1CCC(C=O)CC1

bond	radicals formed	bond dissociation enthalpy (eV)
C-C	[CH3] (methyl radical) + C[CH]N1CCC(C=O)CC1	3.518
C-N	C[CH]C (isopropyl radical) + O=CC1CC[N]CC1	3.433
C-C	CC(C)N1CC[CH]CC1 + [CH]=O (formyl radical)	3.597
C-H	[CH2]C(C)N1CCC(C=O)CC1 + [H] (hydrogen atom)	4.405
C-H	C[C](C)N1CCC(C=O)CC1 + [H] (hydrogen atom)	4.008
C-H	CC(C)N1C[CH]C(C=O)CC1 + [H] (hydrogen atom)	4.371
C-H	CC(C)N1CC[C](C=O)CC1 + [H] (hydrogen atom)	3.759
C-H	CC(C)N1CCC([C]=O)CC1 + [H] (hydrogen atom)	3.866

NC(CO)C(=O)NCC1CC1

bond	radicals formed	bond dissociation enthalpy (eV)
C-N	[NH2] (amino radical) + O=C([CH]CO)NCC1CC1	3.676
C-C	N[CH]C(=O)NCC1CC1 + [CH2]O	3.204
C-O	[CH2]C(N)C(=O)NCC1CC1 + [OH] (hydroxyl radical)	4.234
C-C	N[CH]CO + O=[C]NCC1CC1	3.674
C-N	NC([C]=O)CO + [NH]CC1CC1	4.331
C-N	[NH]C(=O)C(N)CO + [CH2]C1CC1	4.195
C-C	[CH2]NC(=O)C(N)CO + [CH]1CC1	3.986
N-H	[NH]C(CO)C(=O)NCC1CC1 + [H] (hydrogen atom)	4.385
C-H	N[C](CO)C(=O)NCC1CC1 + [H] (hydrogen atom)	3.799
C-H	NC([CH]O)C(=O)NCC1CC1 + [H] (hydrogen atom)	4.027
O-H	NC(C[O])C(=O)NCC1CC1 + [H] (hydrogen atom)	4.657
N-H	NC(CO)C(=O)[N]CC1CC1 + [H] (hydrogen atom)	4.793
C-H	NC(CO)C(=O)N[CH]C1CC1 + [H] (hydrogen atom)	3.969
C-H	NC(CO)C(=O)NC[C]1CC1 + [H] (hydrogen atom)	4.622
C-H	NC(CO)C(=O)NCC1[CH]C1 + [H] (hydrogen atom)	4.716

C#Cc1cccc(CCC(=O)OC)c1

bond	radicals formed	bond dissociation enthalpy (eV)
C-C	[C]#C + COC(=O)CCc1c[c]ccc1	6.061
C-C	C#Cc1c[c]ccc1 + [CH2]CC(=O)OC	4.493
C-C	C#Cc1cccc([CH2])c1 + [CH2]C(=O)OC	3.240
C-C	C#Cc1cccc(C[CH2])c1 + CO[C]=O	4.105
C-O	C#Cc1cccc(CC[C]=O)c1 + C[O] (methoxy radical)	4.363
C-O	C#Cc1cccc(CCC([O])=O)c1 + [CH3] (methyl radical)	3.821
C-H	[C]#Cc1cccc(CCC(=O)OC)c1 + [H] (hydrogen atom)	5.651
C-H	C#Cc1[c]ccc(CCC(=O)OC)c1 + [H] (hydrogen atom)	4.950
C-H	C#Cc1c[c]cc(CCC(=O)OC)c1 + [H] (hydrogen atom)	4.890
C-H	C#Cc1cc[c]c(CCC(=O)OC)c1 + [H] (hydrogen atom)	4.891
C-H	C#Cc1cccc([CH]CC(=O)OC)c1 + [H] (hydrogen atom)	3.896
C-H	C#Cc1cccc(C[CH]C(=O)OC)c1 + [H] (hydrogen atom)	4.092
C-H	C#Cc1cccc(CCC(=O)O[CH2])c1 + [H] (hydrogen atom)	4.316
C-H	C#Cc1[c]c(CCC(=O)OC)ccc1 + [H] (hydrogen atom)	4.925

CC#CC=NC

bond	radicals formed	bond dissociation enthalpy (eV)
C-C	[C]#CC + [CH]=NC	5.348
C-N	CC#CC=[N] + [CH3] (methyl radical)	3.298
C-H	[CH2]C#CC=NC + [H] (hydrogen atom)	3.851
C-H	CC#C[C]=NC + [H] (hydrogen atom)	4.045
C-H	[CH2]N=CC#CC + [H] (hydrogen atom)	3.650